Enthalpies of isomers of C9H16O2 (calculated, isolated molecules, 298.15 K, ±0.2 kcal/mol)

{"isomer": "CC[C@@H]1CC[C@H](CC(=O)O)C1", "delta_h_relative_to_the_lowest_isomer_listed_kcal_per_mol": 0.0}
{"isomer": "CC[C@@H]1CC[C@@H](CC(=O)O)C1", "delta_h_relative_to_the_lowest_isomer_listed_kcal_per_mol": 0.0}